## Acidities, calculated (gas phase, 298.15 K, ±0.5 kcal/mol)

### CC(CN)CCF

ion formed: atom; deprotonation enthalpy (kcal/mol)
CC(C[NH-])CCF: N; 389.8

### CC(CN)CCN(C)C

CC(C[NH-])CCN(C)C: N; 394.3

### CC(CN)CCS(C)(=O)=O

[CH2-]S(=O)(=O)CCC(C)CN: C; 365.4
CC(CN)C[CH-]S(C)(=O)=O: C; 365.7
CC(C[NH-])CCS(C)(=O)=O: N; 378.4

### CC(CN)CC[N+](=O)[O-]

CC(CN)C[CH-][N+](=O)[O-]: C; 350.2
CC(C[NH-])CC[N+](=O)[O-]: N; 383.4

### CC(CO)CCC(C)(C)C

CC(C[O-])CCC(C)(C)C: O; 373.0

### CC(CO)CCC(F)(F)F

CC(C[O-])CCC(F)(F)F: O; 366.3